Tautomeric equilibria, calculated (isolated molecules, 298.15 K, ±0.019 eV)

tautomer A: tautomer B, ΔH (A to B) (eV), ΔG (A to B) (eV)
CCc1ccn[nH]1: CCc1cc[nH]n1, -0.019, -0.017
CN(C)c1cc(C(C)(C)C)n[nH]1: CN(C)c1cc(C(C)(C)C)[nH]n1, -0.085, -0.081
CN(C)c1cc(C(N)=O)[nH]n1: CN(C)C1=CC(C(=N)O)N=N1, 1.696, 1.720
CN(C)c1cc(C(N)=O)[nH]n1: CN(C)c1cc(C(=N)O)[nH]n1, 0.533, 0.556
CN(C)c1cc(C(N)=O)[nH]n1: CN(C)c1cc(C(=N)O)n[nH]1, 0.570, 0.602
CN(C)c1cc(C(N)=O)[nH]n1: CN(C)C1=CC(=C(N)O)N=N1, 1.076, 1.095
CN(C)c1cc(C(N)=O)n[nH]1: CN(C)C1=CC(C(N)=O)N=N1, 1.072, 1.089
CN(C)c1cc(C(N)=O)n[nH]1: CN(C)c1cc(C(=N)O)n[nH]1, 0.533, 0.568
CN(C)c1cc(C(N)=O)n[nH]1: CN(C)c1cc(C(N)=O)[nH]n1, -0.037, -0.034
CN(C)c1cc(C(N)=O)n[nH]1: CN(C)c1cc(C(=N)O)[nH]n1, 0.496, 0.521
CN(C)c1cc(CN)n[nH]1: CN(C)c1cc(CN)[nH]n1, -0.134, -0.119
CN(C)c1cc(Cl)[nH]n1: CN(C)c1cc(Cl)n[nH]1, 0.037, 0.038
CN(C)c1cc(N)[nH]n1: CN(C)c1cc(N)n[nH]1, -0.007, 0.000
CN(C)c1cc(N)[nH]n1: CN(C)C1=NN=C(N)C1, 0.333, 0.353
CN(C)c1cc(N)[nH]n1: CN(C)C1=NNC(=N)C1, 0.379, 0.405
CN(C)c1cc(N)[nH]n1: CN(C)c1cc(=N)[nH][nH]1, 0.686, 0.722
CN(C)c1cc(N)n[nH]1: CN(C)c1cc(N)[nH]n1, 0.007, 0.000
CN(C)c1cc(N)n[nH]1: CN(C)C1=NN=C(N)C1, 0.340, 0.353
CN(C)c1cc(N)n[nH]1: CN(C)c1cc(=N)[nH][nH]1, 0.694, 0.722
CN(C)c1cc(N)n[nH]1: CN(C)C1=NNC(=N)C1, 0.387, 0.405